**Bond dissociation enthalpies of CC(=O)NC1CC(=O)N(C(F)(F)F)C1 (computed, gas phase, 298.15 K, ±2 kJ/mol)**

bond	radicals formed	bond dissociation enthalpy (kJ/mol)
C-F	CC(=O)NC1CC(=O)N([C](F)F)C1 + fluorine atom ([F])	522
N-H	CC(=O)[N]C1CC(=O)N(C(F)(F)F)C1 + hydrogen atom ([H])	452
C-N	CC(=O)NC1C[N]C(=O)C1 + F[C](F)F	426
C-H	[CH2]C(=O)NC1CC(=O)N(C(F)(F)F)C1 + hydrogen atom ([H])	412
C-N	acetyl radical (C[C]=O) + [NH]C1CC(=O)N(C(F)(F)F)C1	406
C-H	CC(=O)NC1[CH]C(=O)N(C(F)(F)F)C1 + hydrogen atom ([H])	405
C-H	CC(=O)NC1[CH]N(C(F)(F)F)C(=O)C1 + hydrogen atom ([H])	402
C-N	CC([NH])=O + O=C1C[CH]CN1C(F)(F)F	396
C-H	CC(=O)N[C]1CC(=O)N(C(F)(F)F)C1 + hydrogen atom ([H])	393
C-C	methyl radical ([CH3]) + O=[C]NC1CC(=O)N(C(F)(F)F)C1	375